Electron affinities of radicals (calculated, isolated molecules, 298.15 K, from a machine-learned potential, ±2 kJ/mol)

{"radical": "C#Cc1ccccc1NC([CH2])=O", "anion": "C#Cc1ccccc1NC([CH2-])=O", "electron_affinity_kj_per_mol": 196}
{"radical": "CP(C)[C](C=O)CCF", "anion": "CP(C)[C-](C=O)CCF", "electron_affinity_kj_per_mol": 220}
{"radical": "C#Cc1ccccc1[N]C(C)=O", "anion": "C#Cc1ccccc1[N-]C(C)=O", "electron_affinity_kj_per_mol": 270}
{"radical": "[C]#Cc1ccccc1NC(C)=O", "anion": "[C-]#Cc1ccccc1NC(C)=O", "electron_affinity_kj_per_mol": 342}